# Conformers of COC/C=N/CCO (calculated, isolated molecules, atoms numbered as in the SMILES, hydrogens last, from a machine-learned potential, ±0.004 eV)

conformer: shape, ΔE (eV)
- 1: C1-O2-C3-C4 179°; O2-C3-C4-N5 142°; C4-N5-C6-C7 132°; N5-C6-C7-O8 58°; C6-C7-O8-H19 -46°; hydrogen bond O8-H···N5 2.30 Å, 0.000
- 2: C1-O2-C3-C4 72°; O2-C3-C4-N5 -130°; C4-N5-C6-C7 131°; N5-C6-C7-O8 59°; C6-C7-O8-H19 -47°, 0.005
- 3: C1-O2-C3-C4 -68°; O2-C3-C4-N5 128°; C4-N5-C6-C7 113°; N5-C6-C7-O8 -68°; C6-C7-O8-H19 174°, 0.054
- 4: C1-O2-C3-C4 -85°; O2-C3-C4-N5 -142°; C4-N5-C6-C7 -132°; N5-C6-C7-O8 -58°; C6-C7-O8-H19 46°, 0.067
- 5: C1-O2-C3-C4 -72°; O2-C3-C4-N5 134°; C4-N5-C6-C7 -107°; N5-C6-C7-O8 70°; C6-C7-O8-H19 -171°, 0.075